Calculated reaction thermochemistry (gas phase, 298.15 K, from a machine-learned potential, ±0.7 kcal/mol):

reaction: type; reaction enthalpy (kcal/mol)
- O=[N+]([O-])c1cc(CO)cc2[nH]cc(F)c12 + O (water) = OCc1ccc2c(F)c[nH]c2c1 + O[N+](=O)[O-] (nitric acid): reverse of the nitration of the aromatic ring with nitric acid; 27.0
- CO (methanol) + Cc1ccc2c(F)c[nH]c2c1 = OCc1ccc2c(F)c[nH]c2c1 + C (methane): reverse of the exchange of groups with methane; -4.6
- CC(N)=O (acetamide) + CNC(=O)NC = CNC(=O)NCC(N)=O + C (methane): reverse of the exchange of groups with methane; -6.4
- NC(=O)CNC(=O)NCCl + Cl (hydrogen chloride) = CNC(=O)NCC(N)=O + ClCl (chlorine): reverse of the chlorination of a saturated carbon; 30.2
- CS(=O)(=O)C(Cl)OC(=O)CN + Cl (hydrogen chloride) = CS(=O)(=O)COC(=O)CN + ClCl (chlorine): reverse of the chlorination of a saturated carbon; 26.1
- NCC(=O)OCS(=O)(=O)CCl + Cl (hydrogen chloride) = CS(=O)(=O)COC(=O)CN + ClCl (chlorine): reverse of the chlorination of a saturated carbon; 23.1
- COCC(O)c1ccc(Cl)cc1 = COC=Cc1ccc(Cl)cc1 + O (water): reverse of the addition of water to the C=C bond; 6.1
- COC1CC=CCC1c1ccc(Cl)cc1 = COC=Cc1ccc(Cl)cc1 + C=CC=C (1,3-butadiene): reverse of the Diels-Alder reaction with 1,3-butadiene; 35.2
- O=C(S)CCOCCl + Cl (hydrogen chloride) = COCCC(=O)S + ClCl (chlorine): reverse of the chlorination of a saturated carbon; 32.5
- COCC(Cl)C(=O)S + Cl (hydrogen chloride) = COCCC(=O)S + ClCl (chlorine): reverse of the chlorination of a saturated carbon; 25.6
- COC(=O)CC(Cl)C(C)[N+](=O)[O-] + Cl (hydrogen chloride) = COC(=O)CCC(C)[N+](=O)[O-] + ClCl (chlorine): reverse of the chlorination of a saturated carbon; 26.1
- CC(CCC(=O)OCCl)[N+](=O)[O-] + Cl (hydrogen chloride) = COC(=O)CCC(C)[N+](=O)[O-] + ClCl (chlorine): reverse of the chlorination of a saturated carbon; 27.6
- N#CCO + O=C(O)NCc1ccccc1 = N#CCOC(=O)NCc1ccccc1 + O (water): reverse of the hydrolysis of the C(=O)-O bond; -2.4
- N#CCOC(=O)NCc1ccc([N+](=O)[O-])cc1 + O (water) = N#CCOC(=O)NCc1ccccc1 + O[N+](=O)[O-] (nitric acid): reverse of the nitration of the aromatic ring with nitric acid; 30.0
- CC(O)C1CCC1 + COP(=O)(O)O (methyl phosphate) = O=P(O)(O)OCC(O)C1CCC1 + C (methane): reverse of the exchange of groups with methane; -9.7
- CCCCC(O)COP(=O)(O)O = O=P(O)(O)OCC(O)C1CCC1 + [H][H] (hydrogen): reverse of the opening of the four-membered ring with hydrogen; 31.7
- O=[N+]([O-])c1ncc(Br)nc1[N+](=O)[O-] + O (water) = O=[N+]([O-])c1cnc(Br)cn1 + O[N+](=O)[O-] (nitric acid): reverse of the nitration of the aromatic ring with nitric acid; 16.9
- Nc1cnc(Br)cn1 + 2 O (water) = O=[N+]([O-])c1cnc(Br)cn1 + 3 [H][H] (hydrogen): reverse of the reduction of the nitro group with hydrogen; 120.6
- N#Cc1nc(CO)cc([N+](=O)[O-])n1 + O (water) = N#Cc1nccc(CO)n1 + O[N+](=O)[O-] (nitric acid): reverse of the nitration of the aromatic ring with nitric acid; 23.9
- N#Cc1ncc([N+](=O)[O-])c(CO)n1 + O (water) = N#Cc1nccc(CO)n1 + O[N+](=O)[O-] (nitric acid): reverse of the nitration of the aromatic ring with nitric acid; 22.1
- CN=C(C)CC(=O)C=CCOC + O (water) = COCC=CC(=O)CC(C)=O + CN (methylamine): reverse of the imine formation with methylamine; 0.2
- COCC=CC(=O)CC(C)(O)C#N = COCC=CC(=O)CC(C)=O + C#N (hydrogen cyanide): reverse of the addition of hydrogen cyanide to the carbonyl group; 13.1
- NCc1nnns1 + 2 O (water) = O=[N+]([O-])Cc1nnns1 + 3 [H][H] (hydrogen): reverse of the reduction of the nitro group with hydrogen; 109.4
- C[N+](=O)[O-] (nitromethane) + Cc1nnns1 = O=[N+]([O-])Cc1nnns1 + C (methane): reverse of the exchange of groups with methane; 2.4